**Electron affinities of radicals (calculated, isolated molecules, 298.15 K, ±2 kJ/mol)**

radical: anion | electron affinity (kJ/mol)
CC(C)C1CCOC[N]1: CC(C)C1CCOC[N-]1 | 132.5
CCC([NH])C(=O)OCBr: CCC([NH-])C(=O)OCBr | 151.9
CC[C](N)C(=O)OCBr: CC[C-](N)C(=O)OCBr | 153.6
C[CH]S(=O)(=O)NCOC(C)=O: C[CH-]S(=O)(=O)NCOC(C)=O | 205.5
[CH2]C(=O)OCNS(=O)(=O)CC: [CH2-]C(=O)OCNS(=O)(=O)CC | 248.8
CCS(=O)(=O)[N]COC(C)=O: CCS(=O)(=O)[N-]COC(C)=O | 331.3